**Computed effects of one substituent (gas phase, 298.15 K, from a machine-learned potential, ±0.5 kcal/mol)**

Bond dissociation enthalpy

substituent: molecule; product; bond dissociation enthalpy (kcal/mol)
ethyl: CCc1cc(-c2ccccc2)n[nH]1; CCc1[c]c(-c2ccccc2)n[nH]1 + [H]; 119.8
cyclopropyl: c1ccc(-c2cc(C3CC3)[nH]n2)cc1; [c]1c(-c2ccccc2)n[nH]c1C1CC1 + [H]; 119.9
carboxy: O=C(O)c1cc(-c2ccccc2)n[nH]1; O=C(O)c1[c]c(-c2ccccc2)n[nH]1 + [H]; 120.9
bromo: Brc1cc(-c2ccccc2)n[nH]1; Brc1[c]c(-c2ccccc2)n[nH]1 + [H]; 121.0
fluoro: Fc1cc(-c2ccccc2)n[nH]1; Fc1[c]c(-c2ccccc2)n[nH]1 + [H]; 121.4

substituent: molecule; product; bond dissociation enthalpy (kcal/mol)
2-furyl: O=C(O)C(O)Cc1ccco1; O=C(O)C(O)[CH]c1ccco1 + [H]; 87.7
mercapto: O=C(O)C(O)CS; O=C(O)C(O)[CH]S + [H]; 96.3
carboxymethyl: O=C(O)CCC(O)C(=O)O; O=C(O)C[CH]C(O)C(=O)O + [H]; 99.1
tert-butyl: CC(C)(C)CC(O)C(=O)O; CC(C)(C)[CH]C(O)C(=O)O + [H]; 100.4
H: CC(O)C(=O)O; [CH2]C(O)C(=O)O + [H]; 102.9

Deprotonation enthalpy

substituent: molecule; product; deprotonation enthalpy (kcal/mol)
carboxy: O=C(O)C(=O)CC1CO1; O=C(O)C(=O)[CH-]C1CO1; 331.8
bromo: O=C(Br)CC1CO1; O=C(Br)[CH-]C1CO1; 337.6
vinyl: C=CC(=O)CC1CO1; C=CC(=O)[CH-]C1CO1; 352.3
propargyl: C#CCC(=O)CC1CO1; C#CCC(=O)[CH-]C1CO1; 352.4
allyl: C=CCC(=O)CC1CO1; C=CCC(=O)[CH-]C1CO1; 353.5